Computed tautomeric equilibria (isolated molecules, 298.15 K, ±2 kJ/mol)

tautomer A: tautomer B | ΔH (A to B) (kJ/mol) | ΔG (A to B) (kJ/mol)
O=[N+]([O-])C1CCC(C2CC2)CC1: [O-][N+](O)=C1CCC(C2CC2)CC1 | 51 | 51
C=Cc1cccc(C(=O)NCC#N)c1: C=Cc1cccc(C(O)=NCC#N)c1 | 55 | 56